Conformers of C(=C/c1coc2cnccc12)/c1cnncn1, calculated (isolated molecules, atoms numbered as in the SMILES, hydrogens last, machine-learned potential, ±0.1 kcal/mol)

conformer: shape, relative energy (kcal/mol)
1: C1-C2-C3-C4 -11°; C2-C1-C12-C13 -171°, 0.00
2: C1-C2-C3-C4 -143°; C2-C1-C12-C13 35°, 0.88
3: C1-C2-C3-C4 39°; C2-C1-C12-C13 41°, 1.72